# Vibrations (computed, isolated molecules, harmonic)

## CCC(=O)/C=C/[C@@H](O)[SiH3], C6H12O2Si

Vibrational wavenumbers, cm⁻¹: 35, 61, 85, 108, 148, 151, 215, 222, 231, 287, 305, 335, 404, 526, 544, 624, 641, 713, 728, 804, 874, 905, 930, 939, 958, 962, 1013, 1020, 1059, 1093, 1126, 1144, 1164, 1284, 1286, 1300, 1325, 1375, 1396, 1422, 1462, 1501, 1508, 1675, 1754, 2258, 2270, 2278, 2984, 3025, 3056, 3059, 3133, 3138, 3156, 3178, 3800
Zero-point energy: 436 kJ/mol
Entropy at 298.15 K (vibrations below 60 cm^-1 counted as 60): 450.0 J/(mol K)
Rotational constants (GHz): 3.232, 0.515, 0.485

## CCC(=O)/C=C\[C@@H](O)[SiH3], C6H12O2Si

Vibrational wavenumbers, cm⁻¹: 32, 62, 76, 141, 154, 179, 213, 236, 258, 327, 379, 397, 535, 562, 618, 626, 686, 713, 749, 805, 829, 907, 923, 926, 959, 961, 1004, 1015, 1073, 1095, 1120, 1158, 1163, 1264, 1286, 1324, 1381, 1423, 1453, 1461, 1483, 1502, 1508, 1645, 1732, 2237, 2265, 2274, 3028, 3047, 3057, 3062, 3136, 3137, 3138, 3170, 3584
Zero-point energy: 439 kJ/mol
Entropy at 298.15 K (vibrations below 60 cm^-1 counted as 60): 437.9 J/(mol K)
Rotational constants (GHz): 2.707, 0.678, 0.654

## N#CC/C=C\c1ccccc1, C10H9N

Vibrational wavenumbers, cm⁻¹: 43, 47, 122, 145, 228, 281, 368, 412, 414, 461, 481, 583, 625, 657, 713, 734, 778, 827, 866, 919, 939, 964, 993, 995, 1010, 1018, 1041, 1052, 1104, 1174, 1203, 1209, 1232, 1276, 1327, 1329, 1359, 1434, 1474, 1482, 1533, 1624, 1651, 1700, 2294, 3062, 3113, 3155, 3177, 3182, 3185, 3191, 3200, 3210
Zero-point energy: 422 kJ/mol
Entropy at 298.15 K (vibrations below 60 cm^-1 counted as 60): 407.1 J/(mol K)
Rotational constants (GHz): 2.323, 0.675, 0.552

## O=C(CC(=O)C(F)(F)F)Oc1ccccc1, C10H7F3O3

Vibrational wavenumbers, cm⁻¹: 18, 20, 28, 43, 70, 106, 137, 178, 225, 267, 313, 350, 414, 418, 426, 494, 503, 527, 578, 607, 621, 625, 684, 703, 754, 771, 832, 844, 873, 921, 950, 971, 984, 1005, 1021, 1043, 1047, 1094, 1166, 1173, 1184, 1196, 1233, 1252, 1277, 1320, 1325, 1348, 1396, 1452, 1492, 1529, 1645, 1650, 1815, 1833, 3078, 3136, 3189, 3197, 3206, 3212, 3216
Zero-point energy: 413 kJ/mol
Entropy at 298.15 K (vibrations below 60 cm^-1 counted as 60): 505.6 J/(mol K)
Rotational constants (GHz): 1.511, 0.220, 0.215

## c1ccc2cc(CCCC3CCCCC3)ccc2c1, C19H24

Vibrational wavenumbers, cm⁻¹: 17, 23, 25, 73, 107, 112, 172, 182, 188, 230, 252, 283, 323, 350, 366, 402, 407, 439, 442, 464, 477, 486, 523, 546, 582, 626, 659, 702, 751, 775, 782, 786, 797, 802, 831, 854, 860, 872, 891, 900, 906, 911, 937, 964, 968, 982, 990, 991, 995, 1035, 1039, 1056, 1076, 1078, 1095, 1115, 1132, 1143, 1149, 1159, 1173, 1185, 1195, 1216, 1230, 1239, 1277, 1285, 1289, 1292, 1295, 1314, 1320, 1341, 1356, 1365, 1373, 1386, 1388, 1390, 1395, 1396, 1405, 1413, 1420, 1473, 1482, 1488, 1490, 1492, 1494, 1496, 1501, 1508, 1510, 1549, 1621, 1647, 1681, 2977, 3003, 3004, 3009, 3015, 3017, 3021, 3024, 3031, 3046, 3060, 3069, 3072, 3072, 3074, 3078, 3084, 3160, 3164, 3172, 3176, 3183, 3192, 3205
Zero-point energy: 1007 kJ/mol
Entropy at 298.15 K (vibrations below 60 cm^-1 counted as 60): 542.3 J/(mol K)
Rotational constants (GHz): 0.691, 0.156, 0.147

## C=CC/C(CF)=N/O, C5H8FNO

Vibrational wavenumbers, cm⁻¹: 61, 68, 76, 174, 239, 278, 347, 398, 413, 471, 531, 586, 695, 825, 910, 936, 946, 988, 1021, 1030, 1093, 1120, 1237, 1268, 1302, 1322, 1330, 1386, 1411, 1456, 1478, 1495, 1691, 1714, 3066, 3070, 3122, 3130, 3148, 3160, 3242, 3851
Zero-point energy: 335 kJ/mol
Entropy at 298.15 K (vibrations below 60 cm^-1 counted as 60): 391.5 J/(mol K)
Rotational constants (GHz): 3.106, 1.390, 1.066